Conformers of CS[C@H]1CC[C@@H](C(N)=O)C[C@@H]1C(C)C (calculated, gas phase, atoms numbered as in the SMILES, hydrogens last, ±0.4 kJ/mol)

conformer: shape | ΔE (kJ/mol)
1: C1-S2-C3-C4 61°; C5-C6-C7-N8 169°; C6-C7-N8-H24 171°; C10-C11-C12-C13 -66°; S2 on C3 equatorial; C7 on C6 axial; C12 on C11 equatorial | 0.0
2: C1-S2-C3-C4 161°; C5-C6-C7-N8 59°; C6-C7-N8-H24 175°; C10-C11-C12-C13 177°; S2 on C3 axial; C7 on C6 equatorial; C12 on C11 axial | 4.2
3: C1-S2-C3-C4 73°; C5-C6-C7-N8 -135°; C6-C7-N8-H24 4°; C10-C11-C12-C13 47°; S2 on C3 axial; C7 on C6 equatorial; C12 on C11 axial | 4.2
4: C1-S2-C3-C4 -66°; C5-C6-C7-N8 -58°; C6-C7-N8-H24 -12°; C10-C11-C12-C13 147°; S2 on C3 equatorial; C7 on C6 axial; C12 on C11 equatorial | 6.4
5: C1-S2-C3-C4 69°; C5-C6-C7-N8 -48°; C6-C7-N8-H24 -11°; C10-C11-C12-C13 147°; S2 on C3 equatorial; C7 on C6 axial; C12 on C11 equatorial | 8.7